Computed effects of one substituent (isolated molecules, 298.15 K, ±0.02 eV):

**Bond dissociation enthalpy**

| substituent | molecule | product | bond dissociation enthalpy (eV) |
| --- | --- | --- | --- |
| 2-furyl | O=C(OCBr)OCc1ccco1 | O=[C]OCBr + [O]Cc1ccco1 | 4.516 |
| trifluoromethyl | O=C(OCBr)OCC(F)(F)F | O=[C]OCBr + [O]CC(F)(F)F | 4.425 |
| methylthio | CSCOC(=O)OCBr | CSC[O] + O=[C]OCBr | 4.344 |
| phenoxy | O=C(OCBr)OCOc1ccccc1 | O=[C]OCBr + [O]COc1ccccc1 | 4.365 |
| cyano | N#CCOC(=O)OCBr | N#CC[O] + O=[C]OCBr | 4.440 |
| H | COC(=O)OCBr | C[O] + O=[C]OCBr | 4.490 |
| acetyl | CC(=O)COC(=O)OCBr | CC(=O)C[O] + O=[C]OCBr | 4.427 |

| substituent | molecule | product | bond dissociation enthalpy (eV) |
| --- | --- | --- | --- |
| hydroxymethyl | COC(=O)CC(=O)N(C)CCO | [CH2]C(=O)OC + CN([C]=O)CCO | 3.563 |
| fluoro | COC(=O)CC(=O)N(C)CF | [CH2]C(=O)OC + CN([C]=O)CF | 3.496 |
| amino | COC(=O)CC(=O)N(C)CN | [CH2]C(=O)OC + CN([C]=O)CN | 3.548 |
| methoxycarbonyl | COC(=O)CC(=O)N(C)CC(=O)OC | [CH2]C(=O)OC + COC(=O)CN(C)[C]=O | 3.523 |
| cyclopropyl | COC(=O)CC(=O)N(C)CC1CC1 | [CH2]C(=O)OC + CN([C]=O)CC1CC1 | 3.482 |
| chloro | COC(=O)CC(=O)N(C)CCl | [CH2]C(=O)OC + CN([C]=O)CCl | 3.543 |
| isopropyl | COC(=O)CC(=O)N(C)CC(C)C | [CH2]C(=O)OC + CC(C)CN(C)[C]=O | 3.496 |
| hydroxy | COC(=O)CC(=O)N(C)CO | [CH2]C(=O)OC + CN([C]=O)CO | 3.632 |
| dimethylamino | COC(=O)CC(=O)N(C)CN(C)C | [CH2]C(=O)OC + CN(C)CN(C)[C]=O | 3.477 |
| methyl | CCN(C)C(=O)CC(=O)OC | CCN(C)[C]=O + [CH2]C(=O)OC | 3.490 |
| benzyl | COC(=O)CC(=O)N(C)CCc1ccccc1 | [CH2]C(=O)OC + CN([C]=O)CCc1ccccc1 | 3.521 |
| H | COC(=O)CC(=O)N(C)C | [CH2]C(=O)OC + CN(C)[C]=O | 3.472 |
| acetoxy | COC(=O)CC(=O)N(C)COC(C)=O | [CH2]C(=O)OC + CC(=O)OCN(C)[C]=O | 3.586 |
| cyano | COC(=O)CC(=O)N(C)CC#N | [CH2]C(=O)OC + CN([C]=O)CC#N | 3.548 |
| nitro | COC(=O)CC(=O)N(C)C[N+](=O)[O-] | [CH2]C(=O)OC + CN([C]=O)C[N+](=O)[O-] | 3.586 |
| bromo | COC(=O)CC(=O)N(C)CBr | [CH2]C(=O)OC + CN([C]=O)CBr | 3.557 |
| tert-butyl | COC(=O)CC(=O)N(C)CC(C)(C)C | [CH2]C(=O)OC + CN([C]=O)CC(C)(C)C | 3.474 |
| acetyl | COC(=O)CC(=O)N(C)CC(C)=O | [CH2]C(=O)OC + CC(=O)CN(C)[C]=O | 3.560 |
| carboxymethyl | COC(=O)CC(=O)N(C)CCC(=O)O | [CH2]C(=O)OC + CN([C]=O)CCC(=O)O | 3.475 |
| vinyl | C=CCN(C)C(=O)CC(=O)OC | C=CCN(C)[C]=O + [CH2]C(=O)OC | 3.505 |
| ethynyl | C#CCN(C)C(=O)CC(=O)OC | C#CCN(C)[C]=O + [CH2]C(=O)OC | 3.492 |
| carbamoyl | COC(=O)CC(=O)N(C)CC(N)=O | [CH2]C(=O)OC + CN([C]=O)CC(N)=O | 3.619 |
| mercapto | COC(=O)CC(=O)N(C)CS | [CH2]C(=O)OC + CN([C]=O)CS | 3.523 |
| formyl | COC(=O)CC(=O)N(C)CC=O | [CH2]C(=O)OC + CN([C]=O)CC=O | 3.547 |
| carboxy | COC(=O)CC(=O)N(C)CC(=O)O | [CH2]C(=O)OC + CN([C]=O)CC(=O)O | 3.552 |
| methylthio | COC(=O)CC(=O)N(C)CSC | [CH2]C(=O)OC + CSCN(C)[C]=O | 3.518 |
| methylsulfonyl | COC(=O)CC(=O)N(C)CS(C)(=O)=O | [CH2]C(=O)OC + CN([C]=O)CS(C)(=O)=O | 3.609 |
| phenyl | COC(=O)CC(=O)N(C)Cc1ccccc1 | [CH2]C(=O)OC + CN([C]=O)Cc1ccccc1 | 3.508 |
| trifluoromethyl | COC(=O)CC(=O)N(C)CC(F)(F)F | [CH2]C(=O)OC + CN([C]=O)CC(F)(F)F | 3.527 |
| methoxy | COCN(C)C(=O)CC(=O)OC | COCN(C)[C]=O + [CH2]C(=O)OC | 3.471 |
| acetamido | COC(=O)CC(=O)N(C)CNC(C)=O | [CH2]C(=O)OC + CC(=O)NCN(C)[C]=O | 3.572 |
| ethyl | CCCN(C)C(=O)CC(=O)OC | CCCN(C)[C]=O + [CH2]C(=O)OC | 3.476 |
| aminomethyl | COC(=O)CC(=O)N(C)CCN | [CH2]C(=O)OC + CN([C]=O)CCN | 3.541 |

**Proton affinity**

| substituent | molecule | product | proton affinity (eV) |
| --- | --- | --- | --- |
| cyano | N#CCNc1cccc(C#N)c1 | N#CC[NH2+]c1cccc(C#N)c1 | 8.481 |
| acetamido | CC(=O)NCNc1cccc(C#N)c1 | CC(=O)NC[NH2+]c1cccc(C#N)c1 | 9.331 |
| carbamoyl | N#Cc1cccc(NCC(N)=O)c1 | N#Cc1cccc([NH2+]CC(N)=O)c1 | 9.216 |
| methylsulfonyl | CS(=O)(=O)CNc1cccc(C#N)c1 | CS(=O)(=O)C[NH2+]c1cccc(C#N)c1 | 8.745 |
| cyclopropyl | N#Cc1cccc(NCC2CC2)c1 | N#Cc1cccc([NH2+]CC2CC2)c1 | 9.246 |
| vinyl | C=CCNc1cccc(C#N)c1 | C=CC[NH2+]c1cccc(C#N)c1 | 9.136 |
| ethyl | CCCNc1cccc(C#N)c1 | CCC[NH2+]c1cccc(C#N)c1 | 9.198 |
| chloro | N#Cc1cccc(NCCl)c1 | N#Cc1cccc([NH2+]CCl)c1 | 8.605 |
| mercapto | N#Cc1cccc(NCS)c1 | N#Cc1cccc([NH2+]CS)c1 | 8.904 |
| benzyl | N#Cc1cccc(NCCc2ccccc2)c1 | N#Cc1cccc([NH2+]CCc2ccccc2)c1 | 9.367 |
| amino | N#Cc1cccc(NCN)c1 | N#Cc1cccc([NH2+]CN)c1 | 9.238 |
| hydroxymethyl | N#Cc1cccc(NCCO)c1 | N#Cc1cccc([NH2+]CCO)c1 | 9.300 |
| trifluoromethyl | N#Cc1cccc(NCC(F)(F)F)c1 | N#Cc1cccc([NH2+]CC(F)(F)F)c1 | 8.646 |
| methoxy | COCNc1cccc(C#N)c1 | COC[NH2+]c1cccc(C#N)c1 | 8.990 |
| isopropyl | CC(C)CNc1cccc(C#N)c1 | CC(C)C[NH2+]c1cccc(C#N)c1 | 9.236 |
| formyl | N#Cc1cccc(NCC=O)c1 | N#Cc1cccc([NH2+]CC=O)c1 | 8.924 |
| bromo | N#Cc1cccc(NCBr)c1 | N#Cc1cccc([NH2+]CBr)c1 | 8.594 |
| methylthio | CSCNc1cccc(C#N)c1 | CSC[NH2+]c1cccc(C#N)c1 | 8.935 |
| aminomethyl | N#Cc1cccc(NCCN)c1 | N#Cc1cccc([NH2+]CCN)c1 | 9.447 |
| acetyl | CC(=O)CNc1cccc(C#N)c1 | CC(=O)C[NH2+]c1cccc(C#N)c1 | 9.115 |
| acetoxy | CC(=O)OCNc1cccc(C#N)c1 | CC(=O)OC[NH2+]c1cccc(C#N)c1 | 8.969 |
| hydroxy | N#Cc1cccc(NCO)c1 | N#Cc1cccc([NH2+]CO)c1 | 8.917 |
| H | CNc1cccc(C#N)c1 | C[NH2+]c1cccc(C#N)c1 | 9.010 |
| methyl | CCNc1cccc(C#N)c1 | CC[NH2+]c1cccc(C#N)c1 | 9.146 |
| phenyl | N#Cc1cccc(NCc2ccccc2)c1 | N#Cc1cccc([NH2+]Cc2ccccc2)c1 | 9.286 |
| methoxycarbonyl | COC(=O)CNc1cccc(C#N)c1 | COC(=O)C[NH2+]c1cccc(C#N)c1 | 9.101 |
| fluoro | N#Cc1cccc(NCF)c1 | N#Cc1cccc([NH2+]CF)c1 | 8.526 |
| ethynyl | C#CCNc1cccc(C#N)c1 | C#CC[NH2+]c1cccc(C#N)c1 | 8.990 |
| tert-butyl | CC(C)(C)CNc1cccc(C#N)c1 | CC(C)(C)C[NH2+]c1cccc(C#N)c1 | 9.307 |
| carboxy | N#Cc1cccc(NCC(=O)O)c1 | N#Cc1cccc([NH2+]CC(=O)O)c1 | 8.975 |
| dimethylamino | CN(C)CNc1cccc(C#N)c1 | CN(C)C[NH2+]c1cccc(C#N)c1 | 9.250 |
| nitro | N#Cc1cccc(NC[N+](=O)[O-])c1 | N#Cc1cccc([NH2+]C[N+](=O)[O-])c1 | 8.339 |